Electron affinities of radicals, computed (isolated molecules, 298.15 K, ±0.5 kcal/mol)

radical: anion | electron affinity (kcal/mol)
CO[CH]C(=O)N(C)CC(C)=O: CO[CH-]C(=O)N(C)CC(C)=O | 37.7
COCC(=O)N(C)[CH]C(C)=O: COCC(=O)N(C)[CH-]C(C)=O | 47.2
[CH2]C(=O)CN(C)C(=O)COC: [CH2-]C(=O)CN(C)C(=O)COC | 53.4
[S]c1ccc2cccc(-c3ccccc3)c2c1: [S-]c1ccc2cccc(-c3ccccc3)c2c1 | 58.3
NC(=O)C1CC(C(F)(F)F)C[CH]C1=O: NC(=O)C1CC(C(F)(F)F)C[CH-]C1=O | 59.2
NC(=O)[C]1CC(C(F)(F)F)CCC1=O: NC(=O)[C-]1CC(C(F)(F)F)CCC1=O | 67.3
[NH]C(=O)C1CC(C(F)(F)F)CCC1=O: [NH-]C(=O)C1CC(C(F)(F)F)CCC1=O | 81.8
C=Cc1ccnc(C([O])=O)c1: C=Cc1ccnc(C(=O)[O-])c1 | 82.5
BrC1=NC=N[N]1: Brc1ncn[n-]1 | 85.7